# Calculated conformers (gas phase, atoms numbered as in the SMILES, hydrogens last, machine-learned potential, ±0.004 eV)

## O=C(/C=C/C1CCC1)CBr

conformer	shape	ΔE (eV)
1	O1-C2-C3-C4 1°; C3-C4-C5-C6 -126°; O1-C2-C9-Br10 -118°	0.000
2	O1-C2-C3-C4 178°; C3-C4-C5-C6 -126°; O1-C2-C9-Br10 107°	0.002
3	O1-C2-C3-C4 -2°; C3-C4-C5-C6 -46°; O1-C2-C9-Br10 -121°	0.078

## O=C(/C=C/C1CCC1)CCO

conformer	shape	ΔE (eV)
1	O1-C2-C3-C4 0°; C3-C4-C5-C6 -128°; O1-C2-C9-C10 3°; C2-C9-C10-O11 -63°; C9-C10-O11-H25 65°; hydrogen bond O11-H···O1 2.14 Å	0.000
2	O1-C2-C3-C4 -2°; C3-C4-C5-C6 -11°; O1-C2-C9-C10 5°; C2-C9-C10-O11 -63°; C9-C10-O11-H25 65°; hydrogen bond O11-H···O1 2.14 Å	0.009
3	O1-C2-C3-C4 1°; C3-C4-C5-C6 -130°; O1-C2-C9-C10 2°; C2-C9-C10-O11 -62°; C9-C10-O11-H25 66°; hydrogen bond O11-H···O1 2.15 Å	0.032
4	O1-C2-C3-C4 -180°; C3-C4-C5-C6 56°; O1-C2-C9-C10 -5°; C2-C9-C10-O11 64°; C9-C10-O11-H25 -66°; hydrogen bond O11-H···O1 2.12 Å	0.066

## O=C(/C=C\C1CCC1)COC(F)(F)F

conformer	shape	ΔE (eV)
1	O1-C2-C3-C4 13°; C3-C4-C5-C6 164°; O1-C2-C9-O10 -179°; C2-C9-O10-C11 178°; C9-O10-C11-F12 179°	0.000
2	O1-C2-C3-C4 14°; C3-C4-C5-C6 161°; O1-C2-C9-O10 -163°; C2-C9-O10-C11 90°; C9-O10-C11-F12 66°	0.001
3	O1-C2-C3-C4 -7°; C3-C4-C5-C6 86°; O1-C2-C9-O10 -159°; C2-C9-O10-C11 88°; C9-O10-C11-F12 66°	0.010

## O=C(/C=C\C1CCC1)C[SiH3]

conformer	shape	ΔE (eV)
1	O1-C2-C3-C4 14°; C3-C4-C5-C6 -92°; O1-C2-C9-Si10 96°	0.000
2	O1-C2-C3-C4 11°; C3-C4-C5-C6 -94°; O1-C2-C9-Si10 -98°	0.001
3	O1-C2-C3-C4 -16°; C3-C4-C5-C6 -160°; O1-C2-C9-Si10 -1°	0.037
4	O1-C2-C3-C4 -18°; C3-C4-C5-C6 -150°; O1-C2-C9-Si10 9°	0.037
5	O1-C2-C3-C4 -11°; C3-C4-C5-C6 93°; O1-C2-C9-Si10 95°	0.053

## O=C(/C=C\C1CCC1)Cc1ccc([N+](=O)[O-])cc1

conformer	shape	ΔE (eV)
1	O1-C2-C3-C4 -13°; C3-C4-C5-C6 -165°; O1-C2-C9-C10 -106°; C2-C9-C10-C11 -114°; C12-C13-N14-O15 180°	0.000
2	O1-C2-C3-C4 -12°; C3-C4-C5-C6 -165°; O1-C2-C9-C10 -108°; C2-C9-C10-C11 -119°; C12-C13-N14-O15 -1°	0.001
3	O1-C2-C3-C4 13°; C3-C4-C5-C6 -96°; O1-C2-C9-C10 -106°; C2-C9-C10-C11 62°; C12-C13-N14-O15 0°	0.003
4	O1-C2-C3-C4 13°; C3-C4-C5-C6 167°; O1-C2-C9-C10 -3°; C2-C9-C10-C11 -107°; C12-C13-N14-O15 0°	0.017

## O=C(/C=C\[C@H]1CO1)CC(F)F

conformer	shape	ΔE (eV)
1	O1-C2-C3-C4 -13°; C3-C4-C5-C6 139°; O1-C2-C8-C9 -18°; C2-C8-C9-F10 171°	0.000
2	O1-C2-C3-C4 -15°; C3-C4-C5-C6 137°; O1-C2-C8-C9 18°; C2-C8-C9-F10 72°	0.002
3	O1-C2-C3-C4 -15°; C3-C4-C5-C6 138°; O1-C2-C8-C9 -110°; C2-C8-C9-F10 49°	0.072
4	O1-C2-C3-C4 -16°; C3-C4-C5-C6 135°; O1-C2-C8-C9 115°; C2-C8-C9-F10 -50°	0.072